Calculated positions (Å), a relaxed molecule. Atoms in no particular order

atom x y z
H1 -1.120 0.593 -1.792
H2 -1.081 0.523 1.965
C3 1.491 -0.001 -1.200
H4 3.498 -0.123 -1.877
C5 2.797 0.248 -1.147
C6 -0.666 -0.459 0.105
C7 0.476 0.462 -0.245
C8 -0.925 0.744 -0.742
H9 -0.677 -1.418 -0.394
Cl10 3.535 1.193 0.098
C11 -2.542 -0.921 1.630
C12 -1.150 -0.477 1.535
H13 0.840 1.094 0.552
H14 -0.535 -1.137 2.146
H15 -1.452 1.572 -0.292
H16 1.149 -0.610 -2.029
N17 -3.641 -1.280 1.682

SMILES: N#CC[C@H]1C[C@@H]1/C=C\Cl